Bond dissociation enthalpy by substituent (calculated, gas phase, 298.15 K, machine-learned potential, ±2 kJ/mol):

{"substituent": "methoxy", "molecule": "COC(=N)CC(F)(F)F", "product": "COC(=[N])CC(F)(F)F + [H]", "bond_dissociation_enthalpy_kj_per_mol": 416.1}
{"substituent": "bromo", "molecule": "N=C(Br)CC(F)(F)F", "product": "[N]=C(Br)CC(F)(F)F + [H]", "bond_dissociation_enthalpy_kj_per_mol": 396.6}
{"substituent": "hydroxy", "molecule": "N=C(O)CC(F)(F)F", "product": "[N]=C(O)CC(F)(F)F + [H]", "bond_dissociation_enthalpy_kj_per_mol": 417.5}
{"substituent": "trifluoromethyl", "molecule": "N=C(CC(F)(F)F)C(F)(F)F", "product": "[N]=C(CC(F)(F)F)C(F)(F)F + [H]", "bond_dissociation_enthalpy_kj_per_mol": 396.1}
{"substituent": "H", "molecule": "N=CCC(F)(F)F", "product": "[N]=CCC(F)(F)F + [H]", "bond_dissociation_enthalpy_kj_per_mol": 375.3}
{"substituent": "benzyl", "molecule": "N=C(Cc1ccccc1)CC(F)(F)F", "product": "[N]=C(Cc1ccccc1)CC(F)(F)F + [H]", "bond_dissociation_enthalpy_kj_per_mol": 381.8}
{"substituent": "amino", "molecule": "N=C(N)CC(F)(F)F", "product": "[N]=C(N)CC(F)(F)F + [H]", "bond_dissociation_enthalpy_kj_per_mol": 404.1}

{"substituent": "acetoxy", "molecule": "CC(=O)Oc1ccc(S)nn1", "product": "CC(=O)Oc1[c]cc(S)nn1 + [H]", "bond_dissociation_enthalpy_kj_per_mol": 472.2}
{"substituent": "phenyl", "molecule": "Sc1ccc(-c2ccccc2)nn1", "product": "Sc1c[c]c(-c2ccccc2)nn1 + [H]", "bond_dissociation_enthalpy_kj_per_mol": 461.0}
{"substituent": "chloro", "molecule": "Sc1ccc(Cl)nn1", "product": "Sc1c[c]c(Cl)nn1 + [H]", "bond_dissociation_enthalpy_kj_per_mol": 473.0}
{"substituent": "trifluoromethyl", "molecule": "FC(F)(F)c1ccc(S)nn1", "product": "FC(F)(F)c1[c]cc(S)nn1 + [H]", "bond_dissociation_enthalpy_kj_per_mol": 473.4}
{"substituent": "benzyl", "molecule": "Sc1ccc(Cc2ccccc2)nn1", "product": "Sc1c[c]c(Cc2ccccc2)nn1 + [H]", "bond_dissociation_enthalpy_kj_per_mol": 466.8}
{"substituent": "ethynyl", "molecule": "C#Cc1ccc(S)nn1", "product": "C#Cc1[c]cc(S)nn1 + [H]", "bond_dissociation_enthalpy_kj_per_mol": 470.3}
{"substituent": "carbamoyl", "molecule": "NC(=O)c1ccc(S)nn1", "product": "NC(=O)c1[c]cc(S)nn1 + [H]", "bond_dissociation_enthalpy_kj_per_mol": 480.0}
{"substituent": "isopropyl", "molecule": "CC(C)c1ccc(S)nn1", "product": "CC(C)c1[c]cc(S)nn1 + [H]", "bond_dissociation_enthalpy_kj_per_mol": 463.2}
{"substituent": "amino", "molecule": "Nc1ccc(S)nn1", "product": "Nc1[c]cc(S)nn1 + [H]", "bond_dissociation_enthalpy_kj_per_mol": 464.3}
{"substituent": "formyl", "molecule": "O=Cc1ccc(S)nn1", "product": "O=Cc1[c]cc(S)nn1 + [H]", "bond_dissociation_enthalpy_kj_per_mol": 476.9}
{"substituent": "acetamido", "molecule": "CC(=O)Nc1ccc(S)nn1", "product": "CC(=O)Nc1[c]cc(S)nn1 + [H]", "bond_dissociation_enthalpy_kj_per_mol": 472.9}
{"substituent": "hydroxymethyl", "molecule": "OCc1ccc(S)nn1", "product": "OCc1[c]cc(S)nn1 + [H]", "bond_dissociation_enthalpy_kj_per_mol": 467.6}
{"substituent": "fluoro", "molecule": "Fc1ccc(S)nn1", "product": "Fc1[c]cc(S)nn1 + [H]", "bond_dissociation_enthalpy_kj_per_mol": 474.7}
{"substituent": "hydroxy", "molecule": "Oc1ccc(S)nn1", "product": "Oc1[c]cc(S)nn1 + [H]", "bond_dissociation_enthalpy_kj_per_mol": 473.9}
{"substituent": "vinyl", "molecule": "C=Cc1ccc(S)nn1", "product": "C=Cc1[c]cc(S)nn1 + [H]", "bond_dissociation_enthalpy_kj_per_mol": 462.6}
{"substituent": "aminomethyl", "molecule": "NCc1ccc(S)nn1", "product": "NCc1[c]cc(S)nn1 + [H]", "bond_dissociation_enthalpy_kj_per_mol": 466.8}
{"substituent": "methylthio", "molecule": "CSc1ccc(S)nn1", "product": "CSc1[c]cc(S)nn1 + [H]", "bond_dissociation_enthalpy_kj_per_mol": 468.0}
{"substituent": "mercapto", "molecule": "Sc1ccc(S)nn1", "product": "Sc1[c]cc(S)nn1 + [H]", "bond_dissociation_enthalpy_kj_per_mol": 467.9}
{"substituent": "ethyl", "molecule": "CCc1ccc(S)nn1", "product": "CCc1[c]cc(S)nn1 + [H]", "bond_dissociation_enthalpy_kj_per_mol": 464.4}
{"substituent": "nitro", "molecule": "O=[N+]([O-])c1ccc(S)nn1", "product": "O=[N+]([O-])c1[c]cc(S)nn1 + [H]", "bond_dissociation_enthalpy_kj_per_mol": 478.1}
{"substituent": "methoxy", "molecule": "COc1ccc(S)nn1", "product": "COc1[c]cc(S)nn1 + [H]", "bond_dissociation_enthalpy_kj_per_mol": 473.1}
{"substituent": "bromo", "molecule": "Sc1ccc(Br)nn1", "product": "Sc1c[c]c(Br)nn1 + [H]", "bond_dissociation_enthalpy_kj_per_mol": 472.2}
{"substituent": "carboxy", "molecule": "O=C(O)c1ccc(S)nn1", "product": "O=C(O)c1[c]cc(S)nn1 + [H]", "bond_dissociation_enthalpy_kj_per_mol": 480.8}
{"substituent": "methyl", "molecule": "Cc1ccc(S)nn1", "product": "Cc1[c]cc(S)nn1 + [H]", "bond_dissociation_enthalpy_kj_per_mol": 464.2}
{"substituent": "cyano", "molecule": "N#Cc1ccc(S)nn1", "product": "N#Cc1[c]cc(S)nn1 + [H]", "bond_dissociation_enthalpy_kj_per_mol": 473.3}
{"substituent": "H", "molecule": "Sc1cccnn1", "product": "Sc1c[c]cnn1 + [H]", "bond_dissociation_enthalpy_kj_per_mol": 467.1}
{"substituent": "acetyl", "molecule": "CC(=O)c1ccc(S)nn1", "product": "CC(=O)c1[c]cc(S)nn1 + [H]", "bond_dissociation_enthalpy_kj_per_mol": 477.0}
{"substituent": "cyclopropyl", "molecule": "Sc1ccc(C2CC2)nn1", "product": "Sc1c[c]c(C2CC2)nn1 + [H]", "bond_dissociation_enthalpy_kj_per_mol": 465.8}
{"substituent": "methylsulfonyl", "molecule": "CS(=O)(=O)c1ccc(S)nn1", "product": "CS(=O)(=O)c1[c]cc(S)nn1 + [H]", "bond_dissociation_enthalpy_kj_per_mol": 479.2}
{"substituent": "methoxycarbonyl", "molecule": "COC(=O)c1ccc(S)nn1", "product": "COC(=O)c1[c]cc(S)nn1 + [H]", "bond_dissociation_enthalpy_kj_per_mol": 476.1}
{"substituent": "tert-butyl", "molecule": "CC(C)(C)c1ccc(S)nn1", "product": "CC(C)(C)c1[c]cc(S)nn1 + [H]", "bond_dissociation_enthalpy_kj_per_mol": 461.3}
{"substituent": "dimethylamino", "molecule": "CN(C)c1ccc(S)nn1", "product": "CN(C)c1[c]cc(S)nn1 + [H]", "bond_dissociation_enthalpy_kj_per_mol": 456.7}

{"substituent": "carbamoyl", "molecule": "NC(=O)C1CCN(O)CC1", "product": "NC(=O)C1C[CH]N(O)CC1 + [H]", "bond_dissociation_enthalpy_kj_per_mol": 397.6}
{"substituent": "carboxy", "molecule": "O=C(O)C1CCN(O)CC1", "product": "O=C(O)C1C[CH]N(O)CC1 + [H]", "bond_dissociation_enthalpy_kj_per_mol": 398.2}
{"substituent": "methoxy", "molecule": "COC1CCN(O)CC1", "product": "COC1C[CH]N(O)CC1 + [H]", "bond_dissociation_enthalpy_kj_per_mol": 397.5}
{"substituent": "bromo", "molecule": "ON1CCC(Br)CC1", "product": "ON1[CH]CC(Br)CC1 + [H]", "bond_dissociation_enthalpy_kj_per_mol": 397.4}
{"substituent": "benzyl", "molecule": "ON1CCC(Cc2ccccc2)CC1", "product": "ON1[CH]CC(Cc2ccccc2)CC1 + [H]", "bond_dissociation_enthalpy_kj_per_mol": 398.7}
{"substituent": "methylthio", "molecule": "CSC1CCN(O)CC1", "product": "CSC1C[CH]N(O)CC1 + [H]", "bond_dissociation_enthalpy_kj_per_mol": 394.6}
{"substituent": "isopropyl", "molecule": "CC(C)C1CCN(O)CC1", "product": "CC(C)C1C[CH]N(O)CC1 + [H]", "bond_dissociation_enthalpy_kj_per_mol": 398.0}
{"substituent": "formyl", "molecule": "O=CC1CCN(O)CC1", "product": "O=CC1C[CH]N(O)CC1 + [H]", "bond_dissociation_enthalpy_kj_per_mol": 398.0}
{"substituent": "acetyl", "molecule": "CC(=O)C1CCN(O)CC1", "product": "CC(=O)C1C[CH]N(O)CC1 + [H]", "bond_dissociation_enthalpy_kj_per_mol": 398.8}
{"substituent": "fluoro", "molecule": "ON1CCC(F)CC1", "product": "ON1[CH]CC(F)CC1 + [H]", "bond_dissociation_enthalpy_kj_per_mol": 397.2}
{"substituent": "hydroxy", "molecule": "OC1CCN(O)CC1", "product": "OC1C[CH]N(O)CC1 + [H]", "bond_dissociation_enthalpy_kj_per_mol": 398.5}
{"substituent": "ethynyl", "molecule": "C#CC1CCN(O)CC1", "product": "C#CC1C[CH]N(O)CC1 + [H]", "bond_dissociation_enthalpy_kj_per_mol": 398.3}
{"substituent": "H", "molecule": "ON1CCCCC1", "product": "ON1[CH]CCCC1 + [H]", "bond_dissociation_enthalpy_kj_per_mol": 398.4}
{"substituent": "methylsulfonyl", "molecule": "CS(=O)(=O)C1CCN(O)CC1", "product": "CS(=O)(=O)C1C[CH]N(O)CC1 + [H]", "bond_dissociation_enthalpy_kj_per_mol": 397.9}
{"substituent": "chloro", "molecule": "ON1CCC(Cl)CC1", "product": "ON1[CH]CC(Cl)CC1 + [H]", "bond_dissociation_enthalpy_kj_per_mol": 398.3}
{"substituent": "cyclopropyl", "molecule": "ON1CCC(C2CC2)CC1", "product": "ON1[CH]CC(C2CC2)CC1 + [H]", "bond_dissociation_enthalpy_kj_per_mol": 398.2}
{"substituent": "phenyl", "molecule": "ON1CCC(c2ccccc2)CC1", "product": "ON1[CH]CC(c2ccccc2)CC1 + [H]", "bond_dissociation_enthalpy_kj_per_mol": 398.6}
{"substituent": "nitro", "molecule": "O=[N+]([O-])C1CCN(O)CC1", "product": "O=[N+]([O-])C1C[CH]N(O)CC1 + [H]", "bond_dissociation_enthalpy_kj_per_mol": 398.7}
{"substituent": "methoxycarbonyl", "molecule": "COC(=O)C1CCN(O)CC1", "product": "COC(=O)C1C[CH]N(O)CC1 + [H]", "bond_dissociation_enthalpy_kj_per_mol": 398.9}
{"substituent": "aminomethyl", "molecule": "NCC1CCN(O)CC1", "product": "NCC1C[CH]N(O)CC1 + [H]", "bond_dissociation_enthalpy_kj_per_mol": 398.7}
{"substituent": "dimethylamino", "molecule": "CN(C)C1CCN(O)CC1", "product": "CN(C)C1C[CH]N(O)CC1 + [H]", "bond_dissociation_enthalpy_kj_per_mol": 398.0}
{"substituent": "vinyl", "molecule": "C=CC1CCN(O)CC1", "product": "C=CC1C[CH]N(O)CC1 + [H]", "bond_dissociation_enthalpy_kj_per_mol": 400.4}
{"substituent": "mercapto", "molecule": "ON1CCC(S)CC1", "product": "ON1[CH]CC(S)CC1 + [H]", "bond_dissociation_enthalpy_kj_per_mol": 398.1}
{"substituent": "acetamido", "molecule": "CC(=O)NC1CCN(O)CC1", "product": "CC(=O)NC1C[CH]N(O)CC1 + [H]", "bond_dissociation_enthalpy_kj_per_mol": 394.0}
{"substituent": "acetoxy", "molecule": "CC(=O)OC1CCN(O)CC1", "product": "CC(=O)OC1C[CH]N(O)CC1 + [H]", "bond_dissociation_enthalpy_kj_per_mol": 398.6}
{"substituent": "tert-butyl", "molecule": "CC(C)(C)C1CCN(O)CC1", "product": "CC(C)(C)C1C[CH]N(O)CC1 + [H]", "bond_dissociation_enthalpy_kj_per_mol": 398.5}
{"substituent": "ethyl", "molecule": "CCC1CCN(O)CC1", "product": "CCC1C[CH]N(O)CC1 + [H]", "bond_dissociation_enthalpy_kj_per_mol": 398.1}
{"substituent": "trifluoromethyl", "molecule": "ON1CCC(C(F)(F)F)CC1", "product": "ON1[CH]CC(C(F)(F)F)CC1 + [H]", "bond_dissociation_enthalpy_kj_per_mol": 399.2}
{"substituent": "cyano", "molecule": "N#CC1CCN(O)CC1", "product": "N#CC1C[CH]N(O)CC1 + [H]", "bond_dissociation_enthalpy_kj_per_mol": 398.5}
{"substituent": "methyl", "molecule": "CC1CCN(O)CC1", "product": "CC1C[CH]N(O)CC1 + [H]", "bond_dissociation_enthalpy_kj_per_mol": 398.4}
{"substituent": "hydroxymethyl", "molecule": "OCC1CCN(O)CC1", "product": "OCC1C[CH]N(O)CC1 + [H]", "bond_dissociation_enthalpy_kj_per_mol": 398.3}
{"substituent": "amino", "molecule": "NC1CCN(O)CC1", "product": "NC1C[CH]N(O)CC1 + [H]", "bond_dissociation_enthalpy_kj_per_mol": 398.1}